**Conformers of CCc1c(CN)cc(C(F)(F)F)cc1C(N)=O (computed, gas phase, atoms numbered as in the SMILES, hydrogens last, machine-learned potential, ±0.004 eV)**

{"conformer": "1", "shape": "C1-C2-C3-C4 -86°; C3-C4-C5-N6 -77°; C4-C5-N6-H25 -178°; C7-C8-C9-F10 -157°; C13-C14-C15-N16 -46°", "energy_above_the_lowest_ev": 0.000}
{"conformer": "2", "shape": "C1-C2-C3-C4 -96°; C3-C4-C5-N6 -74°; C4-C5-N6-H25 -59°; C7-C8-C9-F10 28°; C13-C14-C15-N16 47°", "energy_above_the_lowest_ev": 0.033}
{"conformer": "3", "shape": "C1-C2-C3-C4 96°; C3-C4-C5-N6 -172°; C4-C5-N6-H25 72°; C7-C8-C9-F10 31°; C13-C14-C15-N16 -46°", "energy_above_the_lowest_ev": 0.037}
{"conformer": "4", "shape": "C1-C2-C3-C4 108°; C3-C4-C5-N6 -73°; C4-C5-N6-H25 61°; C7-C8-C9-F10 -27°; C13-C14-C15-N16 -46°", "energy_above_the_lowest_ev": 0.044}